## Computed conformers (isolated molecules, atoms numbered as in the SMILES, hydrogens last, ±0.1 kcal/mol)

### CP(C)[C@]1(F)CO[C@](N)(CCc2ccccc2)[C@@H]2CCO[C@@H]21

conformer	shape	ΔE (kcal/mol)
1	C1-P2-C4-F5 174°; O7-C8-N9-H31 -62°; O7-C8-C10-C11 52°; C8-C10-C11-C12 -84°; C10-C11-C12-C13 -70°; P2 on C4 equatorial; F5 on C4 axial; N9 on C8 equatorial; C10 on C8 axial; C19 on C18 equatorial; O21 on C22 axial	0.00
2	C1-P2-C4-F5 -60°; O7-C8-N9-H31 59°; O7-C8-C10-C11 179°; C8-C10-C11-C12 -178°; C10-C11-C12-C13 -99°	0.47
3	C1-P2-C4-F5 -59°; O7-C8-N9-H31 -63°; O7-C8-C10-C11 156°; C8-C10-C11-C12 -173°; C10-C11-C12-C13 -91°; P2 on C4 equatorial; F5 on C4 axial; N9 on C8 equatorial; C10 on C8 axial; C19 on C18 equatorial; O21 on C22 axial	1.15
4	C1-P2-C4-F5 64°; O7-C8-N9-H31 73°; O7-C8-C10-C11 -41°; C8-C10-C11-C12 173°; C10-C11-C12-C13 -88°; P2 on C4 axial; F5 on C4 equatorial; N9 on C8 axial; C10 on C8 equatorial; C19 on C18 axial; O21 on C22 equatorial	1.47
5	C1-P2-C4-F5 -72°; O7-C8-N9-H31 -50°; O7-C8-C10-C11 69°; C8-C10-C11-C12 -174°; C10-C11-C12-C13 -86°	2.11

### CP(C)[C@]1(F)N[C@@H](N)[C@@H]1NC(=O)c1cccnn1

conformer	shape	ΔE (kcal/mol)
1	C1-P2-C4-F5 -47°; N6-C7-N8-H27 172°; C7-C9-N10-C11 49°; C9-N10-C11-O12 -2°; N10-C11-C13-C14 179°	0.00
2	C1-P2-C4-F5 68°; N6-C7-N8-H27 -79°; C7-C9-N10-C11 153°; C9-N10-C11-O12 -2°; N10-C11-C13-C14 179°	1.39
3	C1-P2-C4-F5 -66°; N6-C7-N8-H27 40°; C7-C9-N10-C11 155°; C9-N10-C11-O12 2°; N10-C11-C13-C14 178°	1.84
4	C1-P2-C4-F5 58°; N6-C7-N8-H27 65°; C7-C9-N10-C11 130°; C9-N10-C11-O12 0°; N10-C11-C13-C14 -179°	2.19
5	C1-P2-C4-F5 165°; N6-C7-N8-H27 -176°; C7-C9-N10-C11 62°; C9-N10-C11-O12 -2°; N10-C11-C13-C14 179°	2.90

### CP(C)[C@]1(F)O[C@H](F)C[C@@H](S)O1

conformer	shape	ΔE (kcal/mol)
1	C1-P2-C4-F5 -70°; C9-C10-S11-H23 55°	0.00
2	C1-P2-C4-F5 -68°; C9-C10-S11-H23 -160°	0.81
3	C1-P2-C4-F5 173°; C9-C10-S11-H23 -165°	1.16
4	C1-P2-C4-F5 53°; C9-C10-S11-H23 -161°	1.28
5	C1-P2-C4-F5 171°; C9-C10-S11-H23 175°; P2 on C4 equatorial; F5 on C4 axial; F8 on C7 equatorial; S11 on C10 axial	2.98

### CP(C)[C@]1(F)O[C@@H](F)C[C@H](S)O1

conformer	shape	ΔE (kcal/mol)
1	C1-P2-C4-F5 -50°; C9-C10-S11-H23 168°; P2 on C4 equatorial; F5 on C4 axial; F8 on C7 axial; S11 on C10 equatorial	0.00
2	C1-P2-C4-F5 -170°; C9-C10-S11-H23 -50°; P2 on C4 equatorial; F5 on C4 axial; F8 on C7 axial; S11 on C10 equatorial	0.02
3	C1-P2-C4-F5 51°; C9-C10-S11-H23 83°; P2 on C4 equatorial; F5 on C4 axial; F8 on C7 axial; S11 on C10 equatorial	1.98
4	C1-P2-C4-F5 -170°; C9-C10-S11-H23 84°; P2 on C4 equatorial; F5 on C4 axial; F8 on C7 axial; S11 on C10 equatorial	2.21
5	C1-P2-C4-F5 47°; C9-C10-S11-H23 -50°	4.56

### CP(C)[C@]1(F)O[C@@H](F)C[C@@H](S)O1

conformer	shape	ΔE (kcal/mol)
1	C1-P2-C4-F5 49°; C9-C10-S11-H23 52°	0.00
2	C1-P2-C4-F5 170°; C9-C10-S11-H23 53°; P2 on C4 equatorial; F5 on C4 axial; F8 on C7 axial; S11 on C10 axial	0.33
3	C1-P2-C4-F5 -71°; C9-C10-S11-H23 53°	0.37
4	C1-P2-C4-F5 68°; C9-C10-S11-H23 -172°	0.70
5	C1-P2-C4-F5 -48°; C9-C10-S11-H23 52°	1.58

### CP(C)[C@]1(N)C[C@H](CCO)O[C@]2(C(=O)C3CCCC3)OCCC[C@H]21

conformer	shape	ΔE (kcal/mol)
1	C1-P2-C4-N5 67°; P2-C4-N5-H31 -170°; C6-C7-C8-C9 -60°; C7-C8-C9-O10 81°; C8-C9-O10-H40 -177°; P2 on C4 equatorial; N5 on C4 axial; C8 on C7 equatorial; C13 on C12 axial; O20 on C12 equatorial; C23 on C24 equatorial; O11 on C12 equatorial; C13 on C12 axial; C4 on C24 equatorial	0.00
2	C1-P2-C4-N5 66°; P2-C4-N5-H31 72°; C6-C7-C8-C9 -62°; C7-C8-C9-O10 -176°; C8-C9-O10-H40 176°; P2 on C4 equatorial; N5 on C4 axial; C8 on C7 equatorial; C13 on C12 axial; O20 on C12 equatorial; C23 on C24 equatorial; O11 on C12 equatorial; C13 on C12 axial; C4 on C24 equatorial	0.36
3	C1-P2-C4-N5 -32°; P2-C4-N5-H31 74°; C6-C7-C8-C9 63°; C7-C8-C9-O10 172°; C8-C9-O10-H40 60°; P2 on C4 equatorial; N5 on C4 axial; C8 on C7 equatorial; C13 on C12 axial; O20 on C12 equatorial; C23 on C24 equatorial; O11 on C12 equatorial; C13 on C12 axial; C4 on C24 equatorial	1.05
4	C1-P2-C4-N5 -57°; P2-C4-N5-H31 88°; C6-C7-C8-C9 178°; C7-C8-C9-O10 -179°; C8-C9-O10-H40 61°; P2 on C4 equatorial; N5 on C4 axial; C8 on C7 equatorial; C13 on C12 axial; O20 on C12 equatorial; C23 on C24 equatorial; O11 on C12 equatorial; C13 on C12 axial; C4 on C24 equatorial	1.19
5	C1-P2-C4-N5 -152°; P2-C4-N5-H31 74°; C6-C7-C8-C9 68°; C7-C8-C9-O10 178°; C8-C9-O10-H40 -59°; P2 on C4 equatorial; N5 on C4 axial; C8 on C7 equatorial; C13 on C12 axial; O20 on C12 equatorial; C23 on C24 equatorial; O11 on C12 equatorial; C13 on C12 axial; C4 on C24 equatorial; hydrogen bond N5-H···O14 2.23 Å	3.00